Calculated conformers (isolated molecules, atoms numbered as in the SMILES, hydrogens last, ±0.4 kJ/mol)

CCOCC[C@](S)(Nc1ccccc1)N1CC1:

| conformer | shape | ΔE (kJ/mol) |
| --- | --- | --- |
| 1 | C1-C2-O3-C4 178°; C2-O3-C4-C5 178°; O3-C4-C5-C6 173°; C4-C5-C6-S7 -61°; C5-C6-S7-H27 -150° | 0.00 |
| 2 | C1-C2-O3-C4 -83°; C2-O3-C4-C5 -86°; O3-C4-C5-C6 179°; C4-C5-C6-S7 180°; C5-C6-S7-H27 -156° | 4.48 |
| 3 | C1-C2-O3-C4 -180°; C2-O3-C4-C5 180°; O3-C4-C5-C6 -179°; C4-C5-C6-S7 -178°; C5-C6-S7-H27 44° | 8.54 |
| 4 | C1-C2-O3-C4 176°; C2-O3-C4-C5 -84°; O3-C4-C5-C6 164°; C4-C5-C6-S7 59°; C5-C6-S7-H27 -72° | 11.72 |
| 5 | C1-C2-O3-C4 81°; C2-O3-C4-C5 -169°; O3-C4-C5-C6 168°; C4-C5-C6-S7 59°; C5-C6-S7-H27 81° | 12.73 |

CCOCC[C@]1([Si](C)(C)C)SCCc2c1cn(C(=O)O)c2C=O:

| conformer | shape | ΔE (kJ/mol) |
| --- | --- | --- |
| 1 | C1-C2-O3-C4 179°; C2-O3-C4-C5 78°; O3-C4-C5-C6 57°; C4-C5-C6-Si7 171°; C5-C6-Si7-C8 -178°; hydrogen bond O20-H···O23 1.53 Å | 0.00 |
| 2 | C1-C2-O3-C4 -179°; C2-O3-C4-C5 82°; O3-C4-C5-C6 93°; C4-C5-C6-Si7 75°; C5-C6-Si7-C8 -82°; hydrogen bond O20-H···O23 1.53 Å | 16.81 |
| 3 | C1-C2-O3-C4 76°; C2-O3-C4-C5 170°; O3-C4-C5-C6 66°; C4-C5-C6-Si7 170°; C5-C6-Si7-C8 172° | 20.31 |
| 4 | C1-C2-O3-C4 72°; C2-O3-C4-C5 -112°; O3-C4-C5-C6 -168°; C4-C5-C6-Si7 -61°; C5-C6-Si7-C8 -46°; hydrogen bond O20-H···O23 1.53 Å | 20.37 |
| 5 | C1-C2-O3-C4 179°; C2-O3-C4-C5 180°; O3-C4-C5-C6 -71°; C4-C5-C6-Si7 -171°; C5-C6-Si7-C8 53° | 22.73 |